**Calculated reaction enthalpies from bond strengths (gas phase, 298.15 K, bond dissociation enthalpies in kJ/mol, machine-learned potential, ±2 kJ/mol)**

NCc1c[nH]c([N+](=O)[O-])n1 + O -> NCO + O=[N+]([O-])c1ncc[nH]1: ΔH 46.4 kJ/mol
  broken: C-C in NCc1c[nH]c([N+](=O)[O-])n1 432.3, O-H in O 496.4
  formed: C-O in NCO 386.6, C-H in O=[N+]([O-])c1ncc[nH]1 495.7

CSCC(N)CN(C)C + [H][H] -> N + CSCCCN(C)C: ΔH -64.3 kJ/mol
  broken: N-C in CSCC(N)CN(C)C 356.1, H-H in [H][H] 435.4
  formed: N-H in N 448.6, C-H in CSCCCN(C)C 407.2

CC(CCN(C)C)c1ccccc1 + Cl -> CC(CCl)c1ccccc1 + CN(C)C: ΔH 32.1 kJ/mol
  broken: C-C in CC(CCN(C)C)c1ccccc1 344.5, Cl-H in Cl 431.1
  formed: C-Cl in CC(CCl)c1ccccc1 356.7, C-H in CN(C)C 386.8

CNC[N+](=O)[O-] + C -> CCNC + O=[NH+][O-]: ΔH 44.1 kJ/mol
  broken: C-N in CNC[N+](=O)[O-] 244.1, C-H in C 438.0
  formed: C-C in CCNC 343.5, N-H in O=[NH+][O-] 294.5